## Conformers of CS(=O)(=O)c1cccc(C(=O)[C@@H](Cl)c2conn2)c1, computed (gas phase, atoms numbered as in the SMILES, hydrogens last, ±0.4 kJ/mol)

| conformer | shape | relative energy (kJ/mol) |
| --- | --- | --- |
| 1 | C1-S2-C5-C6 90°; C8-C9-C10-O11 -4°; C9-C10-C12-Cl13 77°; C10-C12-C14-C15 -30° | 0.0 |
| 2 | C1-S2-C5-C6 -96°; C8-C9-C10-O11 175°; C9-C10-C12-Cl13 78°; C10-C12-C14-C15 -30° | 2.3 |
| 3 | C1-S2-C5-C6 93°; C8-C9-C10-O11 179°; C9-C10-C12-Cl13 75°; C10-C12-C14-C15 -33° | 2.9 |
| 4 | C1-S2-C5-C6 -104°; C8-C9-C10-O11 -8°; C9-C10-C12-Cl13 166°; C10-C12-C14-C15 -79° | 4.7 |